Computed electron affinities of radicals (gas phase, 298.15 K, machine-learned potential, ±2 kJ/mol)

radical	anion	electron affinity (kJ/mol)
[CH2]C(=O)NC1=NNCC1	[CH2-]C(=O)NC1=NNCC1	194
CC(=O)[N]C1=NNCC1	CC(=O)[N-]C1=NNCC1	216
CC(=O)NC1=N[N]CC1	CC(=O)NC1=N[N-]CC1	126
[CH2]C(=O)OC1=NNCC1	[CH2-]C(=O)OC1=NNCC1	220
CC(=O)OC1=N[N]CC1	CC(=O)OC1=N[N-]CC1	139
CC(C)(C)C1=N[N]CC1	CC(C)(C)C1=N[N-]CC1	106
COC(=O)C1=N[N]CC1	COC(=O)C1=N[N-]CC1	206
COCC1=N[N]CC1	COCC1=N[N-]CC1	133
CP(C)C1=N[N]CC1	CP(C)C1=N[N-]CC1	140